Isomers (computed, isolated molecules, 298.15 K, from a machine-learned potential, ±0.9 kJ/mol)

C3H9NO2S

| isomer | ΔH relative to the lowest isomer listed (kJ/mol) |
| --- | --- |
| C[S@](=O)[C@](C)(N)O | 2 |
| C[S@](=O)[C@@](C)(N)O | 0 |

C7H12S3

| isomer | ΔH relative to the lowest isomer listed (kJ/mol) |
| --- | --- |
| C1CS[C@H]2SCC[C@@H]2CS1 | 14 |
| C1CS[C@H]2SCC[C@H]2CS1 | 0 |

C13H12ClN9O

| isomer | ΔH relative to the lowest isomer listed (kJ/mol) |
| --- | --- |
| N/C(=N\c1[nH]ncc1[C@H](Cl)c1ccnc(NO)c1)c1nccnn1 | 3 |
| N/C(=N/c1[nH]ncc1[C@H](Cl)c1ccnc(NO)c1)c1nccnn1 | 0 |

C5H8BNO4

| isomer | ΔH relative to the lowest isomer listed (kJ/mol) |
| --- | --- |
| O=C(O)C/C=C\C=N/B(O)O | 13 |
| O=C(O)C/C=C\C=N\B(O)O | 9 |
| O=C(O)C/C=C/C=N\B(O)O | 1 |
| O=C(O)C/C=C/C=N/B(O)O | 0 |